**Enthalpies of isomers (computed, gas phase, 298.15 K)**

C8H14OS2 (±0.9 kJ/mol)

isomer	relative enthalpy (kJ/mol)
CS[C@H]1CCC=C[C@@H]1[S@@](C)=O	0
CS[C@H]1CCC=C[C@@H]1[S@](C)=O	5
CS[C@H]1CCC=C[C@H]1[S@](C)=O	6
CS[C@H]1CCC=C[C@H]1[S@@](C)=O	10

C4H5NO4 (±1.7 kJ/mol)

isomer	relative enthalpy (kJ/mol)
N=C(CC(=O)O)C(=O)O	0
O=CC/C(=N\O)C(=O)O	211
O=C[C@H](O)/C=C/[N+](=O)[O-]	439
C#CCC(O)(O)[N+](=O)[O-]	478

C8H11FO2 (±0.9 kJ/mol)

isomer	relative enthalpy (kJ/mol)
CC(=O)O[C@H]1CCC=C[C@@H]1F	0
CC(=O)O[C@H]1CCC=C[C@H]1F	4

C7H15N3O3S (±1 kJ/mol)

isomer	relative enthalpy (kJ/mol)
NS(=O)(=O)[C@]12CNCO[C@@H]1CCCN2	0
NS(=O)(=O)[C@]12CNCO[C@H]1CCCN2	15

C8H15NO (±0.8 kJ/mol)

isomer	relative enthalpy (kJ/mol)
C=CCC/C(O)=C/N(C)C	0
C=CCC/C(O)=C\N(C)C	23

C5H8O2S (±1.5 kJ/mol)

isomer	relative enthalpy (kJ/mol)
CC(=O)CO/C=C\S	0
C#CCOCOCS	158

C6H7NO2 (±0.8 kJ/mol)

isomer	relative enthalpy (kJ/mol)
C#CCC(=O)O/N=C/C	0
C#CCC(=O)O/N=C\C	2

C8H13FN6O2 (±1.1 kJ/mol)

isomer	relative enthalpy (kJ/mol)
CO[C@H]1c2nnc(F)nc2C[C@@](N)(NO)[C@@H]1N	0
CO[C@H]1c2nnc(F)nc2C[C@@](N)(NO)[C@H]1N	1
CO[C@H]1c2nnc(F)nc2C[C@](N)(NO)[C@H]1N	1
CO[C@H]1c2nnc(F)nc2C[C@](N)(NO)[C@@H]1N	4